**Enthalpies of homolysis of N=C(O)CC=O (calculated, gas phase, 298.15 K, from a machine-learned potential, ±1.8 kJ/mol)**

bond	radicals formed	enthalpy of homolysis (kJ/mol)
C-C	[CH2]C(=N)O + formyl radical ([CH]=O)	316.4
C-C	N=[C]O + [CH2]C=O	363.8
C-H	N=C(O)[CH]C=O + hydrogen atom ([H])	368.6
C-H	N=C(O)C[C]=O + hydrogen atom ([H])	374.6
N-H	[N]=C(O)CC=O + hydrogen atom ([H])	419.7
O-H	N=C([O])CC=O + hydrogen atom ([H])	423.9
C-O	N=[C]CC=O + hydroxyl radical ([OH])	449.8